## Bond lengths and angles (calculated, isolated molecules, atoms numbered as in the SMILES, hydrogens last)

### CN(C)/C(O)=C/C(=O)Cc1ccc(F)cc1

bond	length (Å)
C1-N2	1.448
N2-C3	1.451
N2-C4	1.341
C4-O5	1.312
C4=C6	1.400
C6-C7	1.409
C7=O8	1.260
C7-C9	1.513
C9-C10	1.510
C10:C11	1.396
C11:C12	1.389
C12:C13	1.384
C13-F14	1.345
C13:C15	1.381
C15:C16	1.392
C16:C10	1.392

angle	value (degrees)
C1-N2-C3	117.7
C1-N2-C4	120.0
C3-N2-C4	121.6
N2-C4-O5	116.2
N2-C4-C6	123.7
O5-C4-C6	120.0
C4-C6-C7	118.5
C6-C7-O8	123.2
C6-C7-C9	119.0
O8-C7-C9	117.7
C7-C9-C10	110.2
C9-C10-C11	120.3
C9-C10-C16	120.9
C11-C10-C16	118.8

### C#CC(O)(O)COC

bond	length (Å)
C1#C2	1.204
C2-C3	1.472
C3-O4	1.396
C3-O5	1.411
C3-C6	1.531
C6-O7	1.409
O7-C8	1.422

angle	value (degrees)
C1-C2-C3	177.1
C2-C3-O4	108.0
C2-C3-O5	110.7
C2-C3-C6	110.5
O4-C3-O5	111.1
O4-C3-C6	109.8
O5-C3-C6	106.7
C3-C6-O7	110.1
C6-O7-C8	114.1

### C=CCS(=O)(=O)NCC#N

bond	length (Å)
C1=C2	1.333
C2-C3	1.494
C3-S4	1.782
S4=O5	1.427
S4=O6	1.424
S4-N7	1.643
N7-C8	1.449
C8-C9	1.475
C9#N10	1.156

angle	value (degrees)
C1-C2-C3	123.0
C2-C3-S4	111.5
C3-S4-O5	108.0
C3-S4-O6	107.2
C3-S4-N7	106.7
O5-S4-O6	122.3
O5-S4-N7	105.8
O6-S4-N7	105.8
S4-N7-C8	120.0
N7-C8-C9	114.1
C8-C9-N10	177.7

### CC(=O)O[C@@H](C)C(F)(F)F

bond	length (Å)
C1-C2	1.496
C2=O3	1.202
C2-O4	1.354
O4-C5	1.427
C5-C6	1.512
C5-C7	1.516
C7-F8	1.333
C7-F9	1.334
C7-F10	1.338

angle	value (degrees)
C1-C2-O3	126.2
C1-C2-O4	110.5
O3-C2-O4	123.2
C2-O4-C5	115.4
O4-C5-C6	111.1
O4-C5-C7	105.0
C6-C5-C7	112.4
C5-C7-F8	111.5
C5-C7-F9	112.4
C5-C7-F10	109.8
F8-C7-F9	107.7
F8-C7-F10	107.6
F9-C7-F10	107.6

### CC(=O)N[C@@H]1c2ocnc2[C@@H]1[C@@H]([C@H]1CS[C@H]2C[C@H]2C1)[C@@H](O)CCO

bond	length (Å)
C1-C2	1.505
C2=O3	1.225
C2-N4	1.353
N4-C5	1.441
C5-C6	1.506
C6:O7	1.367
O7:C8	1.376
C8:N9	1.299
N9:C10	1.395
C10-C11	1.529
C11-C12	1.521
C12-C13	1.543
C13-C14	1.525
C14-S15	1.809
S15-C16	1.782
C16-C17	1.498
C17-C18	1.510
C18-C19	1.521
C12-C20	1.552
C20-O21	1.416
C20-C22	1.524
C22-C23	1.512
C23-O24	1.425
C11-C5	1.629
C19-C13	1.529
C10:C6	1.324
C18-C16	1.508

angle	value (degrees)
C1-C2-O3	121.7
C1-C2-N4	116.2
O3-C2-N4	122.1
C2-N4-C5	123.3
N4-C5-C6	113.9
N4-C5-C11	118.9
C6-C5-C11	84.0
C5-C6-O7	150.2
C5-C6-C10	97.0
O7-C6-C10	110.3
C6-O7-C8	100.6
O7-C8-N9	117.4
C8-N9-C10	101.2
N9-C10-C11	152.3

### C=CCNC(=O)OCS

bond	length (Å)
C1=C2	1.330
C2-C3	1.502
C3-N4	1.442
N4-C5	1.351
C5=O6	1.210
C5-O7	1.357
O7-C8	1.424
C8-S9	1.799

angle	value (degrees)
C1-C2-C3	125.3
C2-C3-N4	114.4
C3-N4-C5	121.3
N4-C5-O6	126.0
N4-C5-O7	110.0
O6-C5-O7	124.0
C5-O7-C8	114.0
O7-C8-S9	114.1